## Isomers of C7H12N6O3S (computed, isolated molecules, 298.15 K, ±3 kJ/mol)

isomer,relative enthalpy (kJ/mol)
NN[C@@H](O)[C@H]1CSC[C@H]1OC(=O)n1cnnn1,0.0
CC(C)NN/C(=N/O)OC(=O)c1nsnc1N,2.4